Calculated reaction enthalpies from bond strengths (isolated molecules, 298.15 K, bond dissociation enthalpies in kJ/mol, machine-learned potential, ±2 kJ/mol)

Cc1ccc2c(Br)c[nH]c2c1 + chloromethane, CCl -> CCc1ccc2c(Br)c[nH]c2c1 + hydrogen chloride, Cl; broken C-H in Cc1ccc2c(Br)c[nH]c2c1 371, C-Cl in chloromethane, CCl 350; formed C-C in CCc1ccc2c(Br)c[nH]c2c1 321, H-Cl in hydrogen chloride, Cl 431; ΔH 721 - 752 = -31 kJ/mol

C=CCC#CCOC + hydrogen chloride, Cl -> COCC#CCCl + ethylene, C=C; broken C-C in C=CCC#CCOC 373, Cl-H in hydrogen chloride, Cl 431; formed C-Cl in COCC#CCCl 293, C-H in ethylene, C=C 462; ΔH 804 - 755 = 49 kJ/mol

COC(=O)CC(C(=O)O)C(F)F + hydrogen, [H][H] -> CC(C(=O)O)C(F)F + methyl formate, COC=O; broken C-C in COC(=O)CC(C(=O)O)C(F)F 400, H-H in hydrogen, [H][H] 435; formed C-H in CC(C(=O)O)C(F)F 432, C-H in methyl formate, COC=O 416; ΔH 835 - 848 = -13 kJ/mol